## Bond dissociation enthalpy by substituent, computed (gas phase, 298.15 K, machine-learned potential, ±0.5 kcal/mol)

substituent	molecule	product	bond dissociation enthalpy (kcal/mol)
dimethylamino	COC(=O)c1cocc1N(C)C	COC(=O)c1co[c]c1N(C)C + [H]	117.4
tert-butyl	COC(=O)c1cocc1C(C)(C)C	COC(=O)c1co[c]c1C(C)(C)C + [H]	119.9
vinyl	C=Cc1cocc1C(=O)OC	C=Cc1[c]occ1C(=O)OC + [H]	120.2
cyclopropyl	COC(=O)c1cocc1C1CC1	COC(=O)c1co[c]c1C1CC1 + [H]	120.4
ethyl	CCc1cocc1C(=O)OC	CCc1[c]occ1C(=O)OC + [H]	120.5
H	COC(=O)c1ccoc1	COC(=O)c1c[c]oc1 + [H]	120.5
aminomethyl	COC(=O)c1cocc1CN	COC(=O)c1co[c]c1CN + [H]	120.6
hydroxymethyl	COC(=O)c1cocc1CO	COC(=O)c1co[c]c1CO + [H]	120.9
benzyl	COC(=O)c1cocc1Cc1ccccc1	COC(=O)c1co[c]c1Cc1ccccc1 + [H]	120.9
methoxy	COC(=O)c1cocc1OC	COC(=O)c1co[c]c1OC + [H]	121.0
methoxycarbonyl	COC(=O)c1cocc1C(=O)OC	COC(=O)c1[c]occ1C(=O)OC + [H]	121.0
methylthio	COC(=O)c1cocc1SC	COC(=O)c1co[c]c1SC + [H]	121.4
mercapto	COC(=O)c1cocc1S	COC(=O)c1co[c]c1S + [H]	121.6
cyano	COC(=O)c1cocc1C#N	COC(=O)c1co[c]c1C#N + [H]	121.7
trifluoromethyl	COC(=O)c1cocc1C(F)(F)F	COC(=O)c1co[c]c1C(F)(F)F + [H]	121.7
acetoxy	COC(=O)c1cocc1OC(C)=O	COC(=O)c1co[c]c1OC(C)=O + [H]	121.9
chloro	COC(=O)c1cocc1Cl	COC(=O)c1co[c]c1Cl + [H]	122.0
acetamido	COC(=O)c1cocc1NC(C)=O	COC(=O)c1co[c]c1NC(C)=O + [H]	122.3
carboxy	COC(=O)c1cocc1C(=O)O	COC(=O)c1co[c]c1C(=O)O + [H]	122.5
nitro	COC(=O)c1cocc1[N+](=O)[O-]	COC(=O)c1co[c]c1[N+](=O)[O-] + [H]	122.6